Bonds broken and formed (calculated, isolated molecules, 298.15 K, bond dissociation enthalpies in kcal/mol, ±0.5 kcal/mol):

COC(=O)c1cnoc1 + ClCl → COC(=O)Cl + Clc1cnoc1: ΔH -13.1 kcal/mol
  broken: C-C in COC(=O)c1cnoc1 115.4, Cl-Cl in ClCl 57.8
  formed: C-Cl in COC(=O)Cl 86.0, C-Cl in Clc1cnoc1 100.3